Reaction enthalpies from bond strengths (computed, isolated molecules, 298.15 K, bond dissociation enthalpies in kcal/mol, ±0.5 kcal/mol)

CSCC(C(C)=O)C(=O)O + methane (C) → CCSC + CC(=O)CC(=O)O
Broken: C-C in CSCC(C(C)=O)C(=O)O 72.5, C-H in methane (C) 104.7
Formed: C-C in CCSC 81.9, C-H in CC(=O)CC(=O)O 91.2
ΔH = 177.2 - 173.1 = 4.1 kcal/mol

C[Si](C)(C)CC(C(=O)O)C(=O)O + water (O) → hydrogen peroxide (OO) + C[Si](C)(C)CC(C=O)C(=O)O
Broken: O-C in C[Si](C)(C)CC(C(=O)O)C(=O)O 108.8, O-H in water (O) 118.6
Formed: O-O in hydrogen peroxide (OO) 50.1, C-H in C[Si](C)(C)CC(C=O)C(=O)O 89.6
ΔH = 227.4 - 139.7 = 87.7 kcal/mol

N#CC(CB(O)O)C(=O)O + hydrogen peroxide (OO) → water (O) + N#CC(O)(CB(O)O)C(=O)O
Broken: H-C in N#CC(CB(O)O)C(=O)O 86.5, O-O in hydrogen peroxide (OO) 50.1
Formed: H-O in water (O) 118.6, C-O in N#CC(O)(CB(O)O)C(=O)O 81.8
ΔH = 136.6 - 200.4 = -63.8 kcal/mol